**Reaction enthalpies from bond strengths (calculated, isolated molecules, 298.15 K, bond dissociation enthalpies in kJ/mol, from a machine-learned potential, ±1.9 kJ/mol)**

C=C(C)CSSC + O → CO + C=CCSSC; broken C-C in C=C(C)CSSC 420.3, O-H in O 496.4; formed C-O in CO 384.1, C-H in C=CCSSC 453.4; ΔH 916.7 - 837.5 = 79.2 kJ/mol